# Computed vibrations (isolated molecules, harmonic)

## N[C@@H](C(=O)NCS)C(F)(F)F, C4H7F3N2OS

Frequencies (harmonic, cm-1): 32, 52, 72, 91, 158, 215, 256, 269, 307, 323, 341, 376, 447, 500, 523, 594, 600, 630, 684, 697, 772, 816, 844, 900, 946, 1070, 1090, 1139, 1157, 1210, 1241, 1246, 1291, 1309, 1333, 1368, 1415, 1466, 1547, 1671, 1757, 2704, 3085, 3103, 3168, 3511, 3603, 3605
Zero-point energy: 332.2 kJ/mol
Entropy at 298.15 K (vibrations below 60 cm^-1 counted as 60): 449.6 J/(mol K)
Rotational constants (GHz): 2.179, 0.456, 0.424

## C=C(/C=C\c1ccc(Cl)cc1)Cc1ccccc1, C17H15Cl

Frequencies (harmonic, cm-1): 23, 48, 58, 63, 83, 117, 152, 190, 201, 270, 290, 307, 344, 380, 406, 411, 415, 439, 476, 494, 539, 618, 628, 635, 659, 685, 707, 718, 734, 756, 790, 798, 830, 840, 847, 858, 897, 910, 924, 966, 973, 983, 986, 997, 1000, 1003, 1019, 1035, 1050, 1102, 1117, 1119, 1172, 1193, 1194, 1200, 1217, 1226, 1259, 1302, 1307, 1326, 1343, 1354, 1374, 1419, 1428, 1464, 1484, 1488, 1528, 1533, 1609, 1630, 1635, 1650, 1653, 1686, 3038, 3086, 3132, 3144, 3153, 3166, 3174, 3182, 3184, 3184, 3192, 3203, 3207, 3212, 3235
Zero-point energy: 700.1 kJ/mol
Entropy at 298.15 K (vibrations below 60 cm^-1 counted as 60): 526.8 J/(mol K)
Rotational constants (GHz): 0.597, 0.309, 0.248